# Conformers, computed (isolated molecules, atoms numbered as in the SMILES, hydrogens last, ±0.1 kcal/mol)

## COCC[C@]1(Br)C[C@H](O)[C@@H](F)[C@@H](C#N)[C@@H]1B(O)O

conformer: shape | energy above the lowest (kcal/mol)
- 1: C1-O2-C3-C4 -179°; O2-C3-C4-C5 -62°; C3-C4-C5-Br6 80°; C7-C8-O9-H29 165°; C12-C15-B16-O17 -15°; C4 on C5 axial; Br6 on C5 equatorial; O9 on C8 axial; F11 on C10 axial; C13 on C12 equatorial; B16 on C15 equatorial | 0.00
- 2: C1-O2-C3-C4 180°; O2-C3-C4-C5 -178°; C3-C4-C5-Br6 63°; C7-C8-O9-H29 -179°; C12-C15-B16-O17 -57°; C4 on C5 equatorial; Br6 on C5 axial; O9 on C8 equatorial; F11 on C10 equatorial; C13 on C12 axial; B16 on C15 axial | 0.92
- 3: C1-O2-C3-C4 -178°; O2-C3-C4-C5 80°; C3-C4-C5-Br6 68°; C7-C8-O9-H29 75°; C12-C15-B16-O17 -37° | 7.42

## COCC[C@]1(Br)C[C@@H](O)[C@H](F)[C@H](C#N)[C@@H]1B(O)O

- 1: C1-O2-C3-C4 171°; O2-C3-C4-C5 -75°; C3-C4-C5-Br6 -71°; C7-C8-O9-H29 34°; C12-C15-B16-O17 -113°; C4 on C5 equatorial; Br6 on C5 axial; O9 on C8 axial; F11 on C10 axial; C13 on C12 equatorial; B16 on C15 axial | 0.00
- 2: C1-O2-C3-C4 180°; O2-C3-C4-C5 174°; C3-C4-C5-Br6 -71°; C7-C8-O9-H29 32°; C12-C15-B16-O17 -123°; C4 on C5 equatorial; Br6 on C5 axial; O9 on C8 axial; F11 on C10 axial; C13 on C12 equatorial; B16 on C15 axial | 2.13
- 3: C1-O2-C3-C4 80°; O2-C3-C4-C5 175°; C3-C4-C5-Br6 -70°; C7-C8-O9-H29 32°; C12-C15-B16-O17 -124°; C4 on C5 equatorial; Br6 on C5 axial; O9 on C8 axial; F11 on C10 axial; C13 on C12 equatorial; B16 on C15 axial | 3.32

## COCC[C@]1(C#Cc2ccccc2)CCCN1

- 1: C1-O2-C3-C4 176°; O2-C3-C4-C5 -58°; C3-C4-C5-C6 -47°; hydrogen bond N17-H···O2 2.29 Å | 0.00
- 2: C1-O2-C3-C4 -179°; O2-C3-C4-C5 180°; C3-C4-C5-C6 -59° | 1.39
- 3: C1-O2-C3-C4 180°; O2-C3-C4-C5 -178°; C3-C4-C5-C6 61° | 1.41
- 4: C1-O2-C3-C4 179°; O2-C3-C4-C5 -74°; C3-C4-C5-C6 -176° | 1.81
- 5: C1-O2-C3-C4 75°; O2-C3-C4-C5 64°; C3-C4-C5-C6 55° | 2.03

## COCC[C@]1(OCc2ncn(C)n2)C[C@H](C(C)C)CO1

- 1: C1-O2-C3-C4 -175°; O2-C3-C4-C5 65°; C3-C4-C5-O6 45°; C4-C5-O6-C7 68°; C5-O6-C7-C8 -167° | 0.00
- 2: C1-O2-C3-C4 -66°; O2-C3-C4-C5 -156°; C3-C4-C5-O6 60°; C4-C5-O6-C7 66°; C5-O6-C7-C8 -85° | 0.90
- 3: C1-O2-C3-C4 -177°; O2-C3-C4-C5 70°; C3-C4-C5-O6 53°; C4-C5-O6-C7 56°; C5-O6-C7-C8 62° | 1.00
- 4: C1-O2-C3-C4 180°; O2-C3-C4-C5 180°; C3-C4-C5-O6 -176°; C4-C5-O6-C7 79°; C5-O6-C7-C8 86° | 1.74
- 5: C1-O2-C3-C4 -179°; O2-C3-C4-C5 173°; C3-C4-C5-O6 173°; C4-C5-O6-C7 65°; C5-O6-C7-C8 -88° | 2.15